Computed reaction enthalpies from bond strengths (gas phase, 298.15 K, bond dissociation enthalpies in kJ/mol, from a machine-learned potential, ±2 kJ/mol)

C=CNC(C)=O + C → C=CNC(=O)CC + [H][H]; broken C-H in C=CNC(C)=O 410.0, C-H in C 438.0; formed C-C in C=CNC(=O)CC 360.1, H-H in [H][H] 435.4; ΔH 848.0 - 795.5 = 52.5 kJ/mol

CC(N)(C#N)C1CO1 + Br → BrC1CO1 + CC(N)C#N; broken C-C in CC(N)(C#N)C1CO1 334.2, Br-H in Br 364.7; formed C-Br in BrC1CO1 310.6, C-H in CC(N)C#N 346.7; ΔH 698.9 - 657.3 = 41.6 kJ/mol

CC(=O)OCC(S)Br + O → OC(S)Br + COC(C)=O; broken C-C in CC(=O)OCC(S)Br 349.1, O-H in O 496.4; formed C-O in OC(S)Br 381.3, C-H in COC(C)=O 415.7; ΔH 845.5 - 797.0 = 48.5 kJ/mol

CP(=O)(O)O + CCl → COP(C)(=O)O + Cl; broken O-H in CP(=O)(O)O 480.1, C-Cl in CCl 349.7; formed O-C in COP(C)(=O)O 380.8, H-Cl in Cl 431.1; ΔH 829.8 - 811.9 = 17.9 kJ/mol

NNc1ncns1 + CCl → C + NNc1nc(Cl)ns1; broken H-C in NNc1ncns1 470.0, C-Cl in CCl 349.7; formed H-C in C 438.0, C-Cl in NNc1nc(Cl)ns1 396.1; ΔH 819.7 - 834.1 = -14.4 kJ/mol

CCOC(=O)CC(=O)O + Cl → O=C(O)Cl + CCOC(C)=O; broken C-C in CCOC(=O)CC(=O)O 363.6, Cl-H in Cl 431.1; formed C-Cl in O=C(O)Cl 352.0, C-H in CCOC(C)=O 412.0; ΔH 794.7 - 764.0 = 30.7 kJ/mol

[O-][O+]=CC1CC1 + CCl → C + [O-][O+]=CC1CC1Cl; broken H-C in [O-][O+]=CC1CC1 453.1, C-Cl in CCl 349.7; formed H-C in C 438.0, C-Cl in [O-][O+]=CC1CC1Cl 377.9; ΔH 802.8 - 815.9 = -13.1 kJ/mol

CCc1cocc1CC + Br → CCc1cocc1CCBr + [H][H]; broken C-H in CCc1cocc1CC 424.5, Br-H in Br 364.7; formed C-Br in CCc1cocc1CCBr 298.6, H-H in [H][H] 435.4; ΔH 789.2 - 734.0 = 55.2 kJ/mol